Calculated geometry of C[C@H](c1ncnnc1N(C)O)[C@]12CCCC[C@H]1NCCC2, C15H25N5O (isolated molecules, Å, at the energy minimum)

Rotational constants (GHz): 0.498, 0.257, 0.215

46
C[C@H](c1ncnnc1N(C)O)[C@]12CCCC[C@H]1NCCC2 C15H25N5O
C 1.4931 1.8843 -0.5837
C 0.6185 0.7582 -0.0056
C 1.5792 -0.2252 0.6163
N 2.1171 -1.1701 -0.1306
C 3.0655 -1.9303 0.4406
N 3.5504 -1.8055 1.6591
N 3.0199 -0.8487 2.4316
C 2.0549 -0.0872 1.9523
N 1.6053 0.9608 2.7883
C 2.2835 1.0597 4.0752
O 0.2088 0.7380 3.0588
C -0.4190 0.1886 -1.0232
C -1.5729 1.2078 -1.1320
C -2.4163 1.3508 0.1351
C -2.9338 0.0009 0.6210
C -1.7961 -1.0068 0.7636
C -1.0059 -1.1662 -0.5316
N -1.8454 -1.8432 -1.5202
C -1.1539 -2.0539 -2.7851
C -0.6577 -0.7554 -3.4024
C 0.2242 -0.0012 -2.4113
H 0.8813 2.6579 -1.0447
H 2.1840 1.4987 -1.3308
H 2.0738 2.3452 0.2152
H 0.0556 1.1880 0.8144
H 3.4962 -2.7166 -0.1628
H 2.1598 0.1583 4.6742
H 3.3412 1.2273 3.8979
H 1.8592 1.9155 4.5933
H -0.1766 1.6131 2.9534
H -1.1753 2.1805 -1.4308
H -2.2328 0.8973 -1.9454
H -1.8300 1.8186 0.9311
H -3.2493 2.0281 -0.0607
H -3.6810 -0.3763 -0.0831
H -3.4502 0.1155 1.5752
H -1.1286 -0.6827 1.5642
H -2.1891 -1.9846 1.0432
H -0.1725 -1.8480 -0.3538
H -2.6872 -1.3069 -1.6901
H -0.3046 -2.7145 -2.5880
H -1.8245 -2.5817 -3.4636
H -1.5175 -0.1499 -3.7004
H -0.0886 -0.9585 -4.3121
H 1.1547 -0.5560 -2.2867
H 0.4826 0.9762 -2.8251